## Deprotonation enthalpies (computed, gas phase, 298.15 K, ±0.5 kcal/mol)

### NCc1cnccc1N

ion formed: atom; deprotonation enthalpy (kcal/mol)
[NH-]c1ccncc1CN: N; 354.3

### NCc1cnccc1O

NCc1cnccc1[O-]: O; 339.1

### NCc1cnccc1[N+](=O)[O-]

[NH-]Cc1cnccc1[N+](=O)[O-]: N; 371.9

### Nc1ccncc1C=O

[NH-]c1ccncc1C=O: N; 350.5

### Nc1ccncc1F

[NH-]c1ccncc1F: N; 353.0

### Nc1ccncc1N

[NH-]c1ccncc1N: N; 356.0
[NH-]c1cnccc1N: N; 360.4

### Nc1ccncc1[N+](=O)[O-]

[NH-]c1ccncc1[N+](=O)[O-]: N; 339.8

### Nc1cnccc1F

[NH-]c1cnccc1F: N; 358.0